# Computed effects of one substituent (isolated molecules, 298.15 K, from a machine-learned potential, ±2 kJ/mol)

## Bond dissociation enthalpy

substituent: molecule | product | bond dissociation enthalpy (kJ/mol)
tert-butyl: Cc1cc(C(C)(C)C)n[nH]1 | Cc1[c]c(C(C)(C)C)n[nH]1 + [H] | 501
dimethylamino: Cc1cc(N(C)C)n[nH]1 | Cc1[c]c(N(C)C)n[nH]1 + [H] | 501
phenyl: Cc1cc(-c2ccccc2)n[nH]1 | Cc1[c]c(-c2ccccc2)n[nH]1 + [H] | 502
isopropyl: Cc1cc(C(C)C)n[nH]1 | Cc1[c]c(C(C)C)n[nH]1 + [H] | 502
cyclopropyl: Cc1cc(C2CC2)n[nH]1 | Cc1[c]c(C2CC2)n[nH]1 + [H] | 502
ethyl: CCc1cc(C)[nH]n1 | CCc1[c]c(C)[nH]n1 + [H] | 502
aminomethyl: Cc1cc(CN)n[nH]1 | Cc1[c]c(CN)n[nH]1 + [H] | 503
vinyl: C=Cc1cc(C)[nH]n1 | C=Cc1[c]c(C)[nH]n1 + [H] | 503
H: Cc1ccn[nH]1 | Cc1[c]cn[nH]1 + [H] | 504
benzyl: Cc1cc(Cc2ccccc2)n[nH]1 | Cc1[c]c(Cc2ccccc2)n[nH]1 + [H] | 504
amino: Cc1cc(N)n[nH]1 | Cc1[c]c(N)n[nH]1 + [H] | 504
hydroxymethyl: Cc1cc(CO)n[nH]1 | Cc1[c]c(CO)n[nH]1 + [H] | 505
methylthio: CSc1cc(C)[nH]n1 | CSc1[c]c(C)[nH]n1 + [H] | 507
mercapto: Cc1cc(S)n[nH]1 | Cc1[c]c(S)n[nH]1 + [H] | 507
acetoxy: CC(=O)Oc1cc(C)[nH]n1 | CC(=O)Oc1[c]c(C)[nH]n1 + [H] | 507
ethynyl: C#Cc1cc(C)[nH]n1 | C#Cc1[c]c(C)[nH]n1 + [H] | 507
methoxy: COc1cc(C)[nH]n1 | COc1[c]c(C)[nH]n1 + [H] | 509
hydroxy: Cc1cc(O)n[nH]1 | Cc1[c]c(O)n[nH]1 + [H] | 509
acetamido: CC(=O)Nc1cc(C)[nH]n1 | CC(=O)Nc1[c]c(C)[nH]n1 + [H] | 510
bromo: Cc1cc(Br)n[nH]1 | Cc1[c]c(Br)n[nH]1 + [H] | 510
trifluoromethyl: Cc1cc(C(F)(F)F)n[nH]1 | Cc1[c]c(C(F)(F)F)n[nH]1 + [H] | 510
chloro: Cc1cc(Cl)n[nH]1 | Cc1[c]c(Cl)n[nH]1 + [H] | 510
methoxycarbonyl: COC(=O)c1cc(C)[nH]n1 | COC(=O)c1[c]c(C)[nH]n1 + [H] | 510
cyano: Cc1cc(C#N)n[nH]1 | Cc1[c]c(C#N)n[nH]1 + [H] | 510
acetyl: CC(=O)c1cc(C)[nH]n1 | CC(=O)c1[c]c(C)[nH]n1 + [H] | 510
formyl: Cc1cc(C=O)n[nH]1 | Cc1[c]c(C=O)n[nH]1 + [H] | 510
fluoro: Cc1cc(F)n[nH]1 | Cc1[c]c(F)n[nH]1 + [H] | 511
carbamoyl: Cc1cc(C(N)=O)n[nH]1 | Cc1[c]c(C(N)=O)n[nH]1 + [H] | 511
carboxy: Cc1cc(C(=O)O)n[nH]1 | Cc1[c]c(C(=O)O)n[nH]1 + [H] | 512
methylsulfonyl: Cc1cc(S(C)(=O)=O)n[nH]1 | Cc1[c]c(S(C)(=O)=O)n[nH]1 + [H] | 514
nitro: Cc1cc([N+](=O)[O-])n[nH]1 | Cc1[c]c([N+](=O)[O-])n[nH]1 + [H] | 514

bromo: O=CCCCCBr | [CH2]CC=O + [CH2]CBr | 366
ethyl: CCCCCCC=O | [CH2]CCC + [CH2]CC=O | 369
mercapto: O=CCCCCS | [CH2]CC=O + [CH2]CS | 369
tert-butyl: CC(C)(C)CCCCC=O | [CH2]CC(C)(C)C + [CH2]CC=O | 369
H: CCCCC=O | [CH2]C + [CH2]CC=O | 370
aminomethyl: NCCCCCC=O | [CH2]CCN + [CH2]CC=O | 371
isopropyl: CC(C)CCCCC=O | [CH2]CC(C)C + [CH2]CC=O | 371
methylthio: CSCCCCC=O | [CH2]CSC + [CH2]CC=O | 371
dimethylphosphoryl: CP(C)(=O)CCCCC=O | [CH2]CP(C)(C)=O + [CH2]CC=O | 371
methyl: CCCCCC=O | [CH2]CC + [CH2]CC=O | 372
formyl: O=CCCCCC=O | [CH2]CC=O + [CH2]CC=O | 372
cyclopropyl: O=CCCCCC1CC1 | [CH2]CC=O + [CH2]CC1CC1 | 372
methylsulfonyl: CS(=O)(=O)CCCCC=O | [CH2]CS(C)(=O)=O + [CH2]CC=O | 372
hydroxymethyl: O=CCCCCCO | [CH2]CC=O + [CH2]CCO | 373
vinyl: C=CCCCCC=O | [CH2]CC=C + [CH2]CC=O | 373
acetyl: CC(=O)CCCCC=O | [CH2]CC(C)=O + [CH2]CC=O | 373
benzyl: O=CCCCCCc1ccccc1 | [CH2]CC=O + [CH2]CCc1ccccc1 | 373
hydroxy: O=CCCCCO | [CH2]CC=O + [CH2]CO | 373
chloro: O=CCCCCCl | [CH2]CC=O + [CH2]CCl | 374
carboxy: O=CCCCCC(=O)O | [CH2]CC=O + [CH2]CC(=O)O | 374
amino: NCCCCC=O | [CH2]CN + [CH2]CC=O | 374
azidocarbonyl: [N-]=[N+]=NC(=O)CCCCC=O | [CH2]CC(=O)N=[N+]=[N-] + [CH2]CC=O | 375
peroxycarboxy: O=CCCCCC(=O)OO | [CH2]CC=O + [CH2]CC(=O)OO | 375
phenyl: O=CCCCCc1ccccc1 | [CH2]CC=O + [CH2]Cc1ccccc1 | 375
methoxycarbonyl: COC(=O)CCCCC=O | [CH2]CC(=O)OC + [CH2]CC=O | 375
dimethylamino: CN(C)CCCCC=O | [CH2]CN(C)C + [CH2]CC=O | 376
trifluoromethyl: O=CCCCCC(F)(F)F | [CH2]CC=O + [CH2]CC(F)(F)F | 376
acetoxy: CC(=O)OCCCCC=O | [CH2]COC(C)=O + [CH2]CC=O | 377
ethynyl: C#CCCCCC=O | C#CC[CH2] + [CH2]CC=O | 378
acetamido: CC(=O)NCCCCC=O | [CH2]CNC(C)=O + [CH2]CC=O | 378
fluoro: O=CCCCCF | [CH2]CC=O + [CH2]CF | 378
nitrosooxy: O=CCCCCON=O | [CH2]CC=O + [CH2]CON=O | 378
phosphono: O=CCCCCP(=O)(O)O | [CH2]CC=O + [CH2]CP(=O)(O)O | 380
methoxy: COCCCCC=O | [CH2]COC + [CH2]CC=O | 380
carbamoyl: NC(=O)CCCCC=O | [CH2]CC(N)=O + [CH2]CC=O | 380
cyano: N#CCCCCC=O | [CH2]CC#N + [CH2]CC=O | 381
nitro: O=CCCCC[N+](=O)[O-] | [CH2]CC=O + [CH2]C[N+](=O)[O-] | 381
methylsulfonyloxy: CS(=O)(=O)OCCCCC=O | [CH2]COS(C)(=O)=O + [CH2]CC=O | 385

## Oxidation of the C(=O)-H group with hydrogen peroxide with OO

substituent: molecule | product | reaction enthalpy (kJ/mol)
tert-butyl: C=CCN(C=O)CC(C)(C)C | C=CCN(CC(C)(C)C)C(=O)O + O | -344
difluoromethyl: C=CCN(C=O)CC(F)F | C=CCN(CC(F)F)C(=O)O + O | -344
hydroxymethyl: C=CCN(C=O)CCO | C=CCN(CCO)C(=O)O + O | -343
propargyl: C#CCCN(C=O)CC=C | C#CCCN(CC=C)C(=O)O + O | -343
fluoro: C=CCN(C=O)CF | C=CCN(CF)C(=O)O + O | -343
H: C=CCN(C)C=O | C=CCN(C)C(=O)O + O | -343
2-furyl: C=CCN(C=O)Cc1ccco1 | C=CCN(Cc1ccco1)C(=O)O + O | -342